## Geometry and vibrations of C#CCC(=O)/C=C(\O)C(=O)OC, C8H8O4, computed (isolated molecules, Å, at the energy minimum)

20
C#CCC(=O)/C=C(\O)C(=O)OC
H 1.2621 0.4997 -1.9891
C 1.5570 -2.3811 2.8589
H 3.3018 0.0035 1.6241
H 3.7061 -1.4059 0.6620
C 2.0175 -0.3264 -0.0187
C 2.8768 -0.8648 1.1137
C 2.1642 -1.6975 2.0753
C 0.6159 -0.0571 0.2146
H -3.7484 2.2303 -0.7328
O 2.5574 -0.0972 -1.1042
H 0.1574 -0.2624 1.1670
O 0.3007 0.7349 -1.9999
O -2.1242 0.5681 0.5301
C -1.5990 0.7312 -0.5415
C -3.6122 1.4299 -1.4549
H 1.0230 -2.9837 3.5508
O -2.2151 1.1627 -1.6362
H -3.9779 1.7235 -2.4311
H -4.1205 0.5375 -1.1008
C -0.1425 0.4549 -0.7873

Harmonic vibrations (cm^-1): 19, 36, 78, 111, 123, 152, 159, 193, 261, 299, 312, 343, 366, 487, 512, 536, 567, 646, 655, 668, 775, 795, 851, 883, 915, 932, 951, 997, 1031, 1141, 1186, 1193, 1223, 1247, 1315, 1322, 1422, 1451, 1460, 1481, 1498, 1506, 1654, 1696, 1789, 2184, 3044, 3069, 3112, 3152, 3189, 3251, 3265, 3463
Zero-point energy: 388.6 kJ/mol
Entropy at 298.15 K (vibrations below 60 cm^-1 counted as 60): 464.3 J/(mol K)
Rotational constants (GHz): 1.760, 0.487, 0.388